Reaction enthalpies from bond strengths (calculated, isolated molecules, 298.15 K, bond dissociation enthalpies in kJ/mol, from a machine-learned potential, ±2 kJ/mol)

O=P(O)(O)CCCl + CCl -> C + O=P(O)(O)C(Cl)CCl; broken H-C in O=P(O)(O)CCCl 417.8, C-Cl in CCl 349.7; formed H-C in C 438.0, C-Cl in O=P(O)(O)C(Cl)CCl 327.5; ΔH 767.5 - 765.5 = 2.0 kJ/mol

O=P(O)(O)CCO + BrBr -> O=P(O)(O)CC(O)Br + Br; broken C-H in O=P(O)(O)CCO 390.3, Br-Br in BrBr 192.5; formed C-Br in O=P(O)(O)CC(O)Br 275.3, H-Br in Br 364.7; ΔH 582.8 - 640.0 = -57.2 kJ/mol